Heats of reaction (computed, isolated molecules, 298.15 K, machine-learned potential, ±3 kJ/mol)

reaction: type; ΔH (kJ/mol); Gibbs energy of reaction (kJ/mol)
C[Si](C)(C)C(O)CCc1ccccc1 + ClCl (chlorine) ⇌ C[Si](C)(C)C(O)CCc1cccc(Cl)c1 + Cl (hydrogen chloride): chlorination of the aromatic ring; -125; -122
C[Si](C)(C)C(O)CCc1ccccc1 ⇌ C[Si](C)(C)C=CCc1ccccc1 + O (water): loss of water; 19; -29
C[Si](C)(C)C(O)CS(C)(=O)=O + C (methane) ⇌ CCS(C)(=O)=O + C[Si](C)(C)CO: exchange of groups with methane; 34; 19
C[Si](C)(C)C(O)CS(C)(=O)=O + ClCl (chlorine) ⇌ C[Si](C)(C)C(O)C(Cl)S(C)(=O)=O + Cl (hydrogen chloride): chlorination of a saturated carbon; -106; -102
C[Si](C)(C)C(O)Cc1ccc(Cl)cc1 + C (methane) ⇌ CCc1ccc(Cl)cc1 + C[Si](C)(C)CO: exchange of groups with methane; 30; 15
C[Si](C)(C)C(O)Cc1ccc(Cl)cc1 ⇌ C[Si](C)(C)C=Cc1ccc(Cl)cc1 + O (water): loss of water; 14; -34
C[Si](C)(C)CC(O)B(O)O + ClCl (chlorine) ⇌ C[Si](C)(C)C(Cl)C(O)B(O)O + Cl (hydrogen chloride): chlorination of a saturated carbon; -142; -135
C[Si](C)(C)CC(O)B(O)O + C (methane) ⇌ CC(O)B(O)O + C[Si](C)(C)C: exchange of groups with methane; -6; -10
C[Si](C)(C)CC(O)O + C (methane) ⇌ CC[Si](C)(C)C + OCO: exchange of groups with methane; 40; 31
C[Si](C)(C)CC(O)O + C (methane) ⇌ CC(O)O + C[Si](C)(C)C: exchange of groups with methane; 3; 0
C[Si](C)(C)CC(O)c1ccc(F)cc1 + O[N+](=O)[O-] (nitric acid) ⇌ C[Si](C)(C)CC(O)c1ccc(F)c([N+](=O)[O-])c1 + O (water): nitration of the aromatic ring with nitric acid; -98; -91
C[Si](C)(C)CC(O)c1ccc(F)cc1 + ClCl (chlorine) ⇌ C[Si](C)(C)CC(O)c1ccc(F)cc1Cl + Cl (hydrogen chloride): chlorination of the aromatic ring; -120; -117